Dissociation curves (calculated, isolated molecules, molecules kept rigid in the shapes that they have in contact, zero with the same shapes far apart, ±0.4 kJ/mol)

NO and FF, N···F:

distance (Å),energy (kJ/mol)
2.18,-0.8
2.38,-7.3
2.58,-8.6
2.78,-8.0
2.98,-6.7
3.28,-4.7
3.58,-3.1
4.08,-1.5
4.58,-0.8
5.58,-0.2
6.58,0.0
8.58,0.0

O=[N+]([O-])CCF and O=c1cccc[nH]1, O···H:

distance (Å),energy (kJ/mol)
1.55,-22.2
1.75,-45.4
1.95,-50.4
2.15,-47.6
2.35,-42.0
2.65,-33.1
2.95,-25.6
3.45,-16.8
3.95,-11.5
4.95,-6.0
5.95,-3.5
7.95,-1.6

C/N=C(/C)CF and S, N···S:

distance (Å),energy (kJ/mol)
3.07,-9.3
3.27,-17.5
3.47,-19.3
3.67,-18.2
3.87,-16.0
4.17,-12.2
4.47,-9.1
4.97,-5.4
5.47,-3.3
6.47,-1.4
7.47,-0.7
9.47,-0.2

C[S@@](=O)/C=C/Cl and O=c1cc[nH]c(=O)[nH]1, O···H:

distance (Å),energy (kJ/mol)
1.38,-22.2
1.58,-53.7
1.78,-60.6
1.98,-56.9
2.18,-49.7
2.48,-38.3
2.78,-28.9
3.28,-18.3
3.78,-12.0
4.78,-5.9
5.78,-3.3
7.78,-1.5

Br[C@@H]1C=CCC1 and FC(F)F, Br···C:

distance (Å),energy (kJ/mol)
3.28,-7.1
3.48,-13.5
3.68,-14.9
3.88,-14.0
4.08,-12.4
4.38,-9.7
4.68,-7.4
5.18,-4.7
5.68,-3.0
6.68,-1.4
7.68,-0.8
9.68,-0.3

O=CC(=O)CF and c1cnc[nH]1, C···N:

distance (Å),energy (kJ/mol)
2.31,-24.7
2.51,-38.7
2.71,-42.1
2.91,-40.1
3.11,-35.9
3.41,-28.6
3.71,-22.2
4.21,-14.3
4.71,-9.5
5.71,-4.5
6.71,-2.4
8.71,-1.0